Conformers (computed, gas phase, atoms numbered as in the SMILES, hydrogens last, from a machine-learned potential, ±0.4 kJ/mol):

C[P@@](C[C@H](O)c1ccc2scnc2n1)c1ccc[nH]1

conformer  shape                                                                                                                                                         relative energy (kJ/mol)
1          C1-P2-C3-C4 166°; P2-C3-C4-O5 175°; C3-C4-O5-H26 168°; C3-C4-C6-C7 80°; C1-P2-C15-C16 -2°; hydrogen bond N19-H···N14 2.12 Å                                   0.0
2          C1-P2-C3-C4 -173°; P2-C3-C4-O5 58°; C3-C4-O5-H26 -42°; C3-C4-C6-C7 128°; C1-P2-C15-C16 121°                                                                   1.1
3          C1-P2-C3-C4 20°; P2-C3-C4-O5 59°; C3-C4-O5-H26 -140°; C3-C4-C6-C7 -47°; C1-P2-C15-C16 115°; hydrogen bond O5-H···N14 1.91 Å; hydrogen bond N19-H···O5 1.92 Å  4.0
4          C1-P2-C3-C4 -176°; P2-C3-C4-O5 52°; C3-C4-O5-H26 -33°; C3-C4-C6-C7 113°; C1-P2-C15-C16 -63°                                                                   7.3
5          C1-P2-C3-C4 174°; P2-C3-C4-O5 -73°; C3-C4-O5-H26 57°; C3-C4-C6-C7 124°; C1-P2-C15-C16 139°                                                                    11.5

C[P@@](C[C@@H](O)c1cnno1)[C@@H]1C[C@@H]([C@@](C)(N)CBr)[C@@](C)(C(=O)O)C1

conformer  shape                                                                                                                         relative energy (kJ/mol)
1          C1-P2-C3-C4 -99°; P2-C3-C4-O5 -59°; C3-C4-O5-H31 54°; C3-C4-C6-C7 95°; C1-P2-C11-C12 -177°; hydrogen bond O23-H···N16 1.75 Å  0.0
2          C1-P2-C3-C4 -134°; P2-C3-C4-O5 168°; C3-C4-O5-H31 60°; C3-C4-C6-C7 111°; C1-P2-C11-C12 -61°                                   5.3
3          C1-P2-C3-C4 -63°; P2-C3-C4-O5 174°; C3-C4-O5-H31 177°; C3-C4-C6-C7 7°; C1-P2-C11-C12 -171°; hydrogen bond O23-H···N16 1.74 Å  8.3
4          C1-P2-C3-C4 -99°; P2-C3-C4-O5 -59°; C3-C4-O5-H31 55°; C3-C4-C6-C7 96°; C1-P2-C11-C12 -178°                                    10.0
5          C1-P2-C3-C4 -98°; P2-C3-C4-O5 -66°; C3-C4-O5-H31 -172°; C3-C4-C6-C7 -103°; C1-P2-C11-C12 -177°                                10.8

C[P@@](C[C@@H](O)c1nnco1)c1cc(OC(F)(F)F)cnn1

conformer  shape                                                                                                                       relative energy (kJ/mol)
1          C1-P2-C3-C4 71°; P2-C3-C4-O5 -50°; C3-C4-O5-H28 73°; C3-C4-C6-N7 5°; C1-P2-C11-C12 138°; hydrogen bond O5-H···N21 1.91 Å    0.0
2          C1-P2-C3-C4 178°; P2-C3-C4-O5 166°; C3-C4-O5-H28 -175°; C3-C4-C6-N7 111°; C1-P2-C11-C12 129°                                7.5
3          C1-P2-C3-C4 23°; P2-C3-C4-O5 57°; C3-C4-O5-H28 25°; C3-C4-C6-N7 -5°; C1-P2-C11-C12 84°; hydrogen bond O5-H···N21 1.87 Å     7.9
4          C1-P2-C3-C4 -177°; P2-C3-C4-O5 172°; C3-C4-O5-H28 55°; C3-C4-C6-N7 110°; C1-P2-C11-C12 135°                                 9.4
5          C1-P2-C3-C4 38°; P2-C3-C4-O5 -65°; C3-C4-O5-H28 113°; C3-C4-C6-N7 -100°; C1-P2-C11-C12 33°; hydrogen bond O5-H···N7 2.24 Å  10.9

C[P@@](C[C@H](O)c1nnco1)c1cc(OC(F)(F)F)cnn1

conformer  shape                                                                                                                        relative energy (kJ/mol)
1          C1-P2-C3-C4 -176°; P2-C3-C4-O5 59°; C3-C4-O5-H28 -73°; C3-C4-C6-N7 96°; C1-P2-C11-C12 117°                                   0.0
2          C1-P2-C3-C4 -176°; P2-C3-C4-O5 58°; C3-C4-O5-H28 -74°; C3-C4-C6-N7 95°; C1-P2-C11-C12 116°                                   2.1
3          C1-P2-C3-C4 -93°; P2-C3-C4-O5 61°; C3-C4-O5-H28 -144°; C3-C4-C6-N7 134°; C1-P2-C11-C12 30°; hydrogen bond O5-H···N7 2.18 Å   3.5
4          C1-P2-C3-C4 73°; P2-C3-C4-O5 -56°; C3-C4-O5-H28 82°; C3-C4-C6-N7 3°; C1-P2-C11-C12 135°; hydrogen bond O5-H···N21 1.93 Å     3.5
5          C1-P2-C3-C4 74°; P2-C3-C4-O5 -58°; C3-C4-O5-H28 82°; C3-C4-C6-N7 -108°; C1-P2-C11-C12 139°; hydrogen bond O5-H···N21 1.94 Å  4.5